Proton affinities (calculated, isolated molecules, 298.15 K, ±0.018 eV)

BCN:

ion formed: atom, proton affinity (eV)
- BC[NH3+]: N, 9.382

BCN(C)C:

- BC[NH+](C)C: N, 9.891

BCNC(C)=O:

- BCNC(C)=[OH+]: O, 9.289

BCOc1ccccc1:

- BC[OH+]c1ccccc1: O, 8.267

BCS:

- BC[SH2+]: S, 8.146

BCS(C)(=O)=O:

- BCS(C)(=O)=[OH+]: O, 8.388